# Computed conformers (gas phase, atoms numbered as in the SMILES, hydrogens last, ±0.1 kcal/mol)

## C[C@@H]1CC[C@@H](N[C@@]2(CO)NC[C@@H]3NCC[C@@H]3[C@@H]2CN)[C@H]1O

| conformer | shape | energy above the lowest (kcal/mol) |
| --- | --- | --- |
| 1 | C4-C5-N6-C7 -147°; C5-N6-C7-C8 -53°; N6-C7-C8-O9 -56°; C7-C8-O9-H34 -75°; C16-C17-C18-N19 156°; hydrogen bond N6-H···O21 2.26 Å; hydrogen bond O9-H···N19 1.80 Å; hydrogen bond O21-H···O9 1.83 Å | 0.00 |
| 2 | C4-C5-N6-C7 -130°; C5-N6-C7-C8 -62°; N6-C7-C8-O9 -57°; C7-C8-O9-H34 71°; C16-C17-C18-N19 61°; hydrogen bond O9-H···O21 1.88 Å; hydrogen bond O21-H···N6 1.95 Å | 0.30 |
| 3 | C4-C5-N6-C7 -66°; C5-N6-C7-C8 -43°; N6-C7-C8-O9 -59°; C7-C8-O9-H34 -80°; C16-C17-C18-N19 148°; N6 on C7 axial; C8 on C7 equatorial; N13 on C12 axial; C15 on C16 equatorial; C18 on C17 axial; hydrogen bond O9-H···N19 1.99 Å | 3.63 |
| 4 | C4-C5-N6-C7 -150°; C5-N6-C7-C8 -177°; N6-C7-C8-O9 -60°; C7-C8-O9-H34 165°; C16-C17-C18-N19 62°; N6 on C7 equatorial; C8 on C7 axial; N13 on C12 equatorial; C15 on C16 axial; C18 on C17 equatorial; hydrogen bond O21-H···N6 2.07 Å | 5.56 |
| 5 | C4-C5-N6-C7 -165°; C5-N6-C7-C8 164°; N6-C7-C8-O9 63°; C7-C8-O9-H34 50°; C16-C17-C18-N19 61°; hydrogen bond O9-H···N10 2.20 Å; hydrogen bond O21-H···N6 2.07 Å | 6.10 |

## C[C@@H]1CC[C@@H](N[C@]2(CO)NC[C@@H]3NCC[C@H]3[C@@H]2CN)[C@H]1O

| conformer | shape | energy above the lowest (kcal/mol) |
| --- | --- | --- |
| 1 | C4-C5-N6-C7 -170°; C5-N6-C7-C8 28°; N6-C7-C8-O9 173°; C7-C8-O9-H34 -83°; C16-C17-C18-N19 144°; N6 on C7 axial; C8 on C7 equatorial; N13 on C12 equatorial; C15 on C16 equatorial; C18 on C17 equatorial; hydrogen bond O9-H···N19 2.06 Å; hydrogen bond O21-H···N10 1.82 Å | 0.00 |
| 2 | C4-C5-N6-C7 -120°; C5-N6-C7-C8 -49°; N6-C7-C8-O9 -54°; C7-C8-O9-H34 -42°; C16-C17-C18-N19 76°; N6 on C7 axial; C8 on C7 equatorial; N13 on C12 equatorial; C15 on C16 equatorial; C18 on C17 equatorial; hydrogen bond N6-H···O21 2.18 Å; hydrogen bond O9-H···N10 2.20 Å; hydrogen bond O21-H···O9 1.97 Å | 4.49 |
| 3 | C4-C5-N6-C7 -125°; C5-N6-C7-C8 -54°; N6-C7-C8-O9 -63°; C7-C8-O9-H34 79°; C16-C17-C18-N19 179°; N6 on C7 axial; C8 on C7 equatorial; N13 on C12 equatorial; C15 on C16 equatorial; C18 on C17 equatorial; hydrogen bond O9-H···O21 1.90 Å | 4.89 |
| 4 | C4-C5-N6-C7 -168°; C5-N6-C7-C8 34°; N6-C7-C8-O9 -84°; C7-C8-O9-H34 36°; C16-C17-C18-N19 -50°; N6 on C7 axial; C8 on C7 equatorial; N13 on C12 equatorial; C15 on C16 equatorial; C18 on C17 equatorial; hydrogen bond O9-H···O21 1.89 Å; hydrogen bond N10-H···O21 2.22 Å; hydrogen bond N19-H···N6 2.26 Å | 8.38 |
| 5 | C4-C5-N6-C7 -91°; C5-N6-C7-C8 169°; N6-C7-C8-O9 -63°; C7-C8-O9-H34 -79°; C16-C17-C18-N19 -180°; N6 on C7 axial; C8 on C7 equatorial; N13 on C12 equatorial; C15 on C16 equatorial; C18 on C17 equatorial; hydrogen bond N6-H···O9 2.29 Å | 9.38 |

## CC(=O)[C@@H]1CC[C@@H](C#C[C@H]2CCS[C@@H](C#N)O2)C1

| conformer | shape | energy above the lowest (kcal/mol) |
| --- | --- | --- |
| 1 | C1-C2-C4-C5 -77°; C9 on C10 equatorial; C15 on C14 equatorial | 0.00 |
| 2 | C1-C2-C4-C5 -78°; C9 on C10 equatorial; C15 on C14 equatorial | 0.14 |
| 3 | C1-C2-C4-C5 -75°; C9 on C10 equatorial; C15 on C14 equatorial | 0.16 |
| 4 | C1-C2-C4-C5 -156°; C9 on C10 equatorial; C15 on C14 equatorial | 0.44 |
| 5 | C1-C2-C4-C5 -157°; C9 on C10 equatorial; C15 on C14 equatorial | 0.46 |

## CC(=O)[C@@H]1CC[C@H](C#C[C@@H]2CCS[C@H](C#N)O2)C1

| conformer | shape | energy above the lowest (kcal/mol) |
| --- | --- | --- |
| 1 | C1-C2-C4-C5 -85°; C9 on C10 equatorial; C15 on C14 equatorial | 0.00 |
| 2 | C1-C2-C4-C5 -173°; C9 on C10 equatorial; C15 on C14 equatorial | 0.02 |
| 3 | C1-C2-C4-C5 -169°; C9 on C10 equatorial; C15 on C14 equatorial | 0.23 |
| 4 | C1-C2-C4-C5 -86°; C9 on C10 equatorial; C15 on C14 equatorial | 0.47 |
| 5 | C1-C2-C4-C5 66°; C9 on C10 equatorial; C15 on C14 equatorial | 1.24 |

## COc1ccc(C/C=C\C=O)cc1

| conformer | shape | energy above the lowest (kcal/mol) |
| --- | --- | --- |
| 1 | C1-O2-C3-C4 1°; C5-C6-C7-C8 -116°; C6-C7-C8-C9 -120°; C8-C9-C10-O11 -178° | 0.00 |
| 2 | C1-O2-C3-C4 -180°; C5-C6-C7-C8 106°; C6-C7-C8-C9 119°; C8-C9-C10-O11 179° | 0.08 |
| 3 | C1-O2-C3-C4 -180°; C5-C6-C7-C8 88°; C6-C7-C8-C9 122°; C8-C9-C10-O11 180° | 0.23 |
| 4 | C1-O2-C3-C4 -1°; C5-C6-C7-C8 80°; C6-C7-C8-C9 -106°; C8-C9-C10-O11 18° | 0.65 |

## CS(=O)(=O)c1ncnn1C(=O)O

| conformer | shape | energy above the lowest (kcal/mol) |
| --- | --- | --- |
| 1 | C1-S2-C5-N6 1°; N8-N9-C10-O11 180°; N9-C10-O12-H17 0°; hydrogen bond O12-H···N8 2.00 Å | 0.00 |
| 2 | C1-S2-C5-N6 118°; N8-N9-C10-O11 -169°; N9-C10-O12-H17 -2°; hydrogen bond O12-H···N8 1.97 Å | 0.96 |
| 3 | C1-S2-C5-N6 0°; N8-N9-C10-O11 -180°; N9-C10-O12-H17 180° | 1.89 |
| 4 | C1-S2-C5-N6 0°; N8-N9-C10-O11 0°; N9-C10-O12-H17 -180° | 2.30 |
| 5 | C1-S2-C5-N6 110°; N8-N9-C10-O11 -154°; N9-C10-O12-H17 -178° | 3.32 |